Computed deprotonation enthalpies (gas phase, 298.15 K, ±0.02 eV)

NS(=O)(=O)c1cnon1:

| ion formed | atom | deprotonation enthalpy (eV) |
| --- | --- | --- |
| [NH-]S(=O)(=O)c1cnon1 | N | 14.278 |

Oc1ccc(F)s1:

| ion formed | atom | deprotonation enthalpy (eV) |
| --- | --- | --- |
| [O-]c1ccc(F)s1 | O | 14.453 |

O=C(C=CC(O)S)C(F)(F)F:

| ion formed | atom | deprotonation enthalpy (eV) |
| --- | --- | --- |
| O=C(C=CC(O)[S-])C(F)(F)F | S | 14.243 |

CSc1cc([N+](=O)[O-])cc2c1SC(C(C)C)CC2S:

| ion formed | atom | deprotonation enthalpy (eV) |
| --- | --- | --- |
| CSc1cc([N+](=O)[O-])cc2c1SC(C(C)C)CC2[S-] | S | 14.432 |